Computed vibrations of C[Si](C)(C)[C@]12CCC[C@@H]3NCCC[C@]31C[C@H]2N, C14H28N2Si (isolated molecules, harmonic)

Vibrational wavenumbers, cm⁻¹: 41, 100, 131, 143, 158, 163, 179, 200, 209, 216, 227, 245, 248, 262, 268, 279, 286, 300, 307, 336, 352, 371, 411, 463, 492, 508, 539, 561, 614, 618, 634, 678, 682, 700, 714, 760, 770, 791, 809, 813, 825, 836, 846, 849, 854, 862, 867, 880, 898, 937, 952, 975, 990, 1016, 1016, 1029, 1049, 1069, 1090, 1132, 1140, 1165, 1174, 1183, 1198, 1204, 1218, 1225, 1233, 1246, 1261, 1266, 1273, 1285, 1295, 1303, 1308, 1312, 1347, 1350, 1358, 1359, 1389, 1404, 1454, 1461, 1462, 1466, 1471, 1475, 1482, 1488, 1489, 1495, 1499, 1502, 1515, 1517, 1524, 1535, 1670, 2910, 3013, 3019, 3020, 3024, 3029, 3032, 3045, 3045, 3060, 3064, 3070, 3083, 3095, 3097, 3098, 3102, 3102, 3111, 3114, 3128, 3134, 3135, 3142, 3145, 3493, 3516, 3598
Zero-point energy: 255.9 kcal/mol
Entropy at 298.15 K (vibrations below 60 cm^-1 counted as 60): 549.6 J/(mol K)
Rotational constants (GHz): 0.622, 0.400, 0.352